# Geometry and vibrations (computed, isolated molecules, Å, at the energy minimum)

## CC(=O)O[C@H]1CO[C@@H](S)C1, C6H10O3S

20
CC(=O)O[C@H]1CO[C@@H](S)C1 C6H10O3S
C 1.041 -2.986 0.456
S -1.567 0.492 -2.168
O 2.110 -0.955 1.192
H 1.269 0.587 -0.957
H -1.393 1.354 -3.175
O 0.027 2.245 -0.843
H 0.864 -3.112 -0.610
H 1.965 -3.476 0.741
H 0.310 0.659 1.807
H 1.688 1.815 0.258
C 1.135 -1.524 0.770
H -1.662 1.818 1.250
C 0.871 1.281 -0.216
C -0.014 0.516 0.780
H -2.166 0.268 0.555
C -1.416 1.054 0.515
O -0.026 -0.896 0.509
H -1.957 2.558 -1.001
H 0.199 -3.425 0.985
C -1.277 1.726 -0.847

Vibrational wavenumbers, cm⁻¹: 39, 49, 80, 111, 165, 179, 253, 297, 330, 395, 396, 471, 607, 635, 654, 714, 775, 860, 869, 920, 935, 956, 1012, 1025, 1055, 1074, 1094, 1109, 1128, 1216, 1254, 1262, 1290, 1313, 1332, 1342, 1372, 1407, 1422, 1481, 1482, 1487, 1503, 1795, 2708, 3063, 3067, 3082, 3116, 3133, 3143, 3145, 3154, 3182
Zero-point energy: 4.336 eV
Entropy at 298.15 K (vibrations below 60 cm^-1 counted as 60): 429.1 J/(mol K)
Rotational constants (GHz): 1.995, 0.756, 0.650

## C1CC[C@H]2O[C@H]3CCC[C@@H]3C[C@H]2C1, C12H20O

33
C1CC[C@H]2O[C@H]3CCC[C@@H]3C[C@H]2C1 C12H20O
H -1.456 -2.401 -0.035
H 2.430 1.943 -3.279
H -2.352 -0.741 3.210
C 0.983 0.365 -2.787
H 1.620 -0.301 -3.365
H 1.301 -1.560 0.711
H -0.170 -3.383 0.638
H 1.704 1.145 1.105
H 2.036 -0.131 -0.973
H -3.226 -1.269 1.789
C 0.644 1.227 0.841
H -0.040 0.247 -3.146
C -1.361 -2.312 2.108
C 0.538 1.357 -0.663
C 1.393 2.379 -1.397
H -1.995 0.088 0.333
H 2.398 2.384 -0.968
H 1.007 3.395 -1.331
C -2.228 -1.046 2.170
O 0.190 -1.028 -0.931
H -0.510 1.493 -0.953
C 1.432 1.848 -2.855
C -0.692 -2.433 0.745
H -0.597 -2.285 2.888
H -1.970 -3.194 2.309
H 0.251 2.103 1.363
C 1.001 0.061 -1.302
C -1.613 0.106 1.356
C -0.094 -0.032 1.317
H 0.761 2.420 -3.493
H -1.899 1.068 1.783
C 0.267 -1.272 0.475
H 0.246 -0.241 2.336

Vibrational wavenumbers, cm⁻¹: 68, 82, 123, 164, 198, 232, 272, 305, 351, 362, 394, 477, 501, 533, 570, 599, 637, 699, 770, 781, 796, 834, 867, 876, 910, 917, 935, 964, 973, 991, 1007, 1026, 1054, 1066, 1076, 1105, 1114, 1133, 1142, 1158, 1161, 1174, 1187, 1208, 1229, 1246, 1269, 1278, 1282, 1285, 1303, 1317, 1325, 1329, 1337, 1343, 1353, 1366, 1374, 1378, 1382, 1389, 1406, 1423, 1426, 1491, 1492, 1496, 1496, 1503, 1508, 1518, 1522, 2929, 2966, 3004, 3015, 3021, 3033, 3037, 3038, 3044, 3046, 3059, 3062, 3069, 3070, 3084, 3094, 3095, 3099, 3108, 3124
Zero-point energy: 8.298 eV
Entropy at 298.15 K (vibrations below 60 cm^-1 counted as 60): 431.9 J/(mol K)
Rotational constants (GHz): 1.879, 0.520, 0.454